## Conformers of CC#CCO/C=C\c1cccs1, computed (gas phase, atoms numbered as in the SMILES, hydrogens last, ±0.4 kJ/mol)

conformer: shape | relative energy (kJ/mol)
1: C3-C4-O5-C6 65°; C4-O5-C6-C7 176°; C6-C7-C8-C9 1° | 0.00
2: C3-C4-O5-C6 -65°; C4-O5-C6-C7 179°; C6-C7-C8-C9 2° | 0.08
3: C3-C4-O5-C6 -63°; C4-O5-C6-C7 -172°; C6-C7-C8-C9 0° | 0.11
4: C3-C4-O5-C6 68°; C4-O5-C6-C7 -177°; C6-C7-C8-C9 0° | 0.11
5: C3-C4-O5-C6 66°; C4-O5-C6-C7 -173°; C6-C7-C8-C9 -4° | 0.19